Conformers, computed (gas phase, atoms numbered as in the SMILES, hydrogens last, ±0.1 kcal/mol):

O=C(O)/C=C/C=C/C=C/Oc1ccccc1:

conformer,shape,ΔE (kcal/mol)
1,O1-C2-O3-H17 0°; O1-C2-C4-C5 0°; C4-C5-C6-C7 180°; C6-C7-C8-C9 180°; C8-C9-O10-C11 -158°,0.00
2,O1-C2-O3-H17 0°; O1-C2-C4-C5 -180°; C4-C5-C6-C7 -180°; C6-C7-C8-C9 -179°; C8-C9-O10-C11 159°,0.40
3,O1-C2-O3-H17 0°; O1-C2-C4-C5 179°; C4-C5-C6-C7 179°; C6-C7-C8-C9 179°; C8-C9-O10-C11 1°,0.71
4,O1-C2-O3-H17 0°; O1-C2-C4-C5 0°; C4-C5-C6-C7 -179°; C6-C7-C8-C9 -27°; C8-C9-O10-C11 156°,3.05

O=C(O)/C=C/C=C/C=C\Oc1ccccc1:

conformer,shape,ΔE (kcal/mol)
1,O1-C2-O3-H17 0°; O1-C2-C4-C5 0°; C4-C5-C6-C7 -180°; C6-C7-C8-C9 -178°; C8-C9-O10-C11 -157°,0.00
2,O1-C2-O3-H17 0°; O1-C2-C4-C5 -179°; C4-C5-C6-C7 -179°; C6-C7-C8-C9 -177°; C8-C9-O10-C11 -156°,0.31
3,O1-C2-O3-H17 0°; O1-C2-C4-C5 0°; C4-C5-C6-C7 -19°; C6-C7-C8-C9 -179°; C8-C9-O10-C11 -156°,3.18
4,O1-C2-O3-H17 0°; O1-C2-C4-C5 0°; C4-C5-C6-C7 13°; C6-C7-C8-C9 -180°; C8-C9-O10-C11 154°,3.20
5,O1-C2-O3-H17 0°; O1-C2-C4-C5 -1°; C4-C5-C6-C7 -24°; C6-C7-C8-C9 177°; C8-C9-O10-C11 156°,3.24

O=C(O)/C=C/C=C\C=C/Oc1ccccc1:

conformer,shape,ΔE (kcal/mol)
1,O1-C2-O3-H17 0°; O1-C2-C4-C5 0°; C4-C5-C6-C7 -180°; C6-C7-C8-C9 177°; C8-C9-O10-C11 157°,0.00
2,O1-C2-O3-H17 0°; O1-C2-C4-C5 180°; C4-C5-C6-C7 180°; C6-C7-C8-C9 -178°; C8-C9-O10-C11 -157°,0.44
3,O1-C2-O3-H17 0°; O1-C2-C4-C5 4°; C4-C5-C6-C7 173°; C6-C7-C8-C9 -40°; C8-C9-O10-C11 -171°,2.51
4,O1-C2-O3-H17 2°; O1-C2-C4-C5 -177°; C4-C5-C6-C7 -170°; C6-C7-C8-C9 44°; C8-C9-O10-C11 -146°,3.10
5,O1-C2-O3-H17 0°; O1-C2-C4-C5 179°; C4-C5-C6-C7 -36°; C6-C7-C8-C9 175°; C8-C9-O10-C11 -158°,3.84

O=C(O)/C=C/C=C/C=C\[N+](=O)[O-]:

conformer,shape,ΔE (kcal/mol)
1,O1-C2-O3-H13 0°; O1-C2-C4-C5 0°; C4-C5-C6-C7 179°; C6-C7-C8-C9 179°; C8-C9-N10-O11 1°,0.00
2,O1-C2-O3-H13 0°; O1-C2-C4-C5 -179°; C4-C5-C6-C7 180°; C6-C7-C8-C9 179°; C8-C9-N10-O11 -177°,0.24
3,O1-C2-O3-H13 0°; O1-C2-C4-C5 -1°; C4-C5-C6-C7 19°; C6-C7-C8-C9 179°; C8-C9-N10-O11 180°,2.90
4,O1-C2-O3-H13 180°; O1-C2-C4-C5 -1°; C4-C5-C6-C7 -180°; C6-C7-C8-C9 -179°; C8-C9-N10-O11 -1°,5.75
5,O1-C2-O3-H13 0°; O1-C2-C4-C5 179°; C4-C5-C6-C7 179°; C6-C7-C8-C9 -34°; C8-C9-N10-O11 -34°,6.41

19
O=C(O)/C=C/C=C/C=C\[N+](=O)[O-] conformer 1, 0.00 kcal/mol
O 1.036 -4.016 -0.641
C 1.938 -3.328 -0.237
O 3.181 -3.805 -0.014
C 1.853 -1.890 0.076
C 0.695 -1.231 -0.083
C 0.541 0.175 0.203
C -0.625 0.833 0.031
C -0.718 2.242 0.331
C -1.753 3.088 0.229
N -3.080 2.741 -0.235
O -3.330 1.588 -0.561
O -3.884 3.666 -0.268
H 3.155 -4.743 -0.239
H 2.749 -1.400 0.432
H -0.167 -1.780 -0.446
H 1.411 0.709 0.571
H -1.498 0.315 -0.334
H 0.192 2.703 0.699
H -1.695 4.132 0.486

19
O=C(O)/C=C/C=C/C=C\[N+](=O)[O-] conformer 2, 0.24 kcal/mol
O -4.214 0.146 2.757
C -3.331 -0.342 2.097
O -3.268 -1.664 1.829
C -2.225 0.431 1.511
C -1.247 -0.111 0.767
C -0.168 0.669 0.208
C 0.816 0.123 -0.538
C 1.881 0.946 -1.059
C 2.957 0.615 -1.789
N 3.290 -0.721 -2.237
O 4.349 -0.824 -2.844
O 2.529 -1.651 -1.998
H -4.035 -2.057 2.262
H -2.255 1.490 1.727
H -1.253 -1.176 0.573
H -0.164 1.734 0.412
H 0.821 -0.935 -0.747
H 1.818 2.002 -0.821
H 3.699 1.326 -2.110

19
O=C(O)/C=C/C=C/C=C\[N+](=O)[O-] conformer 3, 2.90 kcal/mol
O 1.137 -3.681 -2.114
C 1.304 -2.493 -2.225
O 1.917 -1.936 -3.289
C 0.886 -1.467 -1.250
C 0.248 -1.839 -0.131
C -0.227 -0.936 0.906
C -0.431 0.388 0.743
C -0.896 1.191 1.848
C -1.150 2.506 1.919
N -0.995 3.452 0.835
O -1.281 4.613 1.104
O -0.600 3.068 -0.259
H 2.154 -2.665 -3.876
H 1.127 -0.438 -1.476
H 0.092 -2.900 0.018
H -0.446 -1.382 1.870
H -0.267 0.865 -0.210
H -1.072 0.657 2.776
H -1.499 2.996 2.812

19
O=C(O)/C=C/C=C/C=C\[N+](=O)[O-] conformer 4, 5.75 kcal/mol
O 0.045 2.501 -3.409
C 0.667 2.947 -2.486
O 1.293 4.142 -2.602
C 0.814 2.271 -1.174
C 0.217 1.089 -0.955
C 0.312 0.367 0.290
C -0.290 -0.825 0.488
C -0.158 -1.510 1.752
C -0.647 -2.694 2.153
N -1.459 -3.584 1.349
O -1.762 -3.267 0.206
O -1.795 -4.627 1.898
H 1.741 4.361 -1.781
H 1.407 2.741 -0.397
H -0.365 0.655 -1.760
H 0.897 0.814 1.088
H -0.872 -1.279 -0.298
H 0.430 -0.998 2.505
H -0.475 -3.106 3.132

O=C(O)/C=C/C=C/C=C/c1ccc([N+](=O)[O-])cc1:

conformer,shape,ΔE (kcal/mol)
1,O1-C2-O3-H19 0°; O1-C2-C4-C5 1°; C4-C5-C6-C7 -180°; C6-C7-C8-C9 180°; C8-C9-C10-C11 180°,0.00
2,O1-C2-O3-H19 0°; O1-C2-C4-C5 180°; C4-C5-C6-C7 180°; C6-C7-C8-C9 180°; C8-C9-C10-C11 -180°,0.41

O=C(O)/C=C/C=C/C=C\c1ccc([N+](=O)[O-])cc1:

conformer,shape,ΔE (kcal/mol)
1,O1-C2-O3-H19 0°; O1-C2-C4-C5 0°; C4-C5-C6-C7 180°; C6-C7-C8-C9 177°; C8-C9-C10-C11 -41°,0.00
2,O1-C2-O3-H19 0°; O1-C2-C4-C5 -180°; C4-C5-C6-C7 -180°; C6-C7-C8-C9 177°; C8-C9-C10-C11 141°,0.33
3,O1-C2-O3-H19 0°; O1-C2-C4-C5 0°; C4-C5-C6-C7 -179°; C6-C7-C8-C9 -36°; C8-C9-C10-C11 -44°,3.78
4,O1-C2-O3-H19 0°; O1-C2-C4-C5 -180°; C4-C5-C6-C7 -179°; C6-C7-C8-C9 -36°; C8-C9-C10-C11 139°,4.28